**Effects of one substituent (computed, gas phase, 298.15 K, machine-learned potential, ±2 kJ/mol)**

Bond dissociation enthalpy:

substituent: molecule, product, bond dissociation enthalpy (kJ/mol)
- isopropyl: CC(C)c1ccccc1N, CC(C)c1[c]cccc1N + [H], 465.3
- ethyl: CCc1ccccc1N, CCc1[c]cccc1N + [H], 468.5
- dimethylamino: CN(C)c1ccccc1N, CN(C)c1[c]cccc1N + [H], 468.6
- benzyl: Nc1ccccc1Cc1ccccc1, Nc1ccc[c]c1Cc1ccccc1 + [H], 470.1
- hydroxymethyl: Nc1ccccc1CO, Nc1ccc[c]c1CO + [H], 470.2
- cyclopropyl: Nc1ccccc1C1CC1, Nc1ccc[c]c1C1CC1 + [H], 470.3
- methoxy: COc1ccccc1N, COc1[c]cccc1N + [H], 470.3
- amino: Nc1ccccc1N, Nc1[c]cccc1N + [H], 472.5
- acetamido: CC(=O)Nc1ccccc1N, CC(=O)Nc1[c]cccc1N + [H], 472.5
- formyl: Nc1ccccc1C=O, Nc1ccc[c]c1C=O + [H], 472.8
- methylthio: CSc1ccccc1N, CSc1[c]cccc1N + [H], 472.9
- hydroxy: Nc1ccccc1O, Nc1ccc[c]c1O + [H], 472.9
- mercapto: Nc1ccccc1S, Nc1ccc[c]c1S + [H], 473.6
- bromo: Nc1ccccc1Br, Nc1ccc[c]c1Br + [H], 474.8
- trifluoromethyl: Nc1ccccc1C(F)(F)F, Nc1ccc[c]c1C(F)(F)F + [H], 475.5
- ethynyl: C#Cc1ccccc1N, C#Cc1[c]cccc1N + [H], 475.5
- cyano: N#Cc1ccccc1N, N#Cc1[c]cccc1N + [H], 477.6
- methylsulfonyl: CS(=O)(=O)c1ccccc1N, CS(=O)(=O)c1[c]cccc1N + [H], 479.6
- nitro: Nc1ccccc1[N+](=O)[O-], Nc1ccc[c]c1[N+](=O)[O-] + [H], 479.6
- fluoro: Nc1ccccc1F, Nc1ccc[c]c1F + [H], 480.8

- bromo: NCCC(=O)NCBr, NC[CH]C(=O)NCBr + [H], 399.9
- mercapto: NCCC(=O)NCS, NC[CH]C(=O)NCS + [H], 400.3
- chloro: NCCC(=O)NCCl, NC[CH]C(=O)NCCl + [H], 400.3
- amino: NCCC(=O)NCN, NC[CH]C(=O)NCN + [H], 401.4
- isopropyl: CC(C)CNC(=O)CCN, CC(C)CNC(=O)[CH]CN + [H], 401.4
- methoxy: COCNC(=O)CCN, COCNC(=O)[CH]CN + [H], 401.6
- H: CNC(=O)CCN, CNC(=O)[CH]CN + [H], 401.8
- methyl: CCNC(=O)CCN, CCNC(=O)[CH]CN + [H], 401.8
- ethyl: CCCNC(=O)CCN, CCCNC(=O)[CH]CN + [H], 401.9
- propynyl: CC#CCNC(=O)CCN, CC#CCNC(=O)[CH]CN + [H], 402.1
- carbamoyl: NCCC(=O)NCC(N)=O, NC[CH]C(=O)NCC(N)=O + [H], 402.2
- tert-butyl: CC(C)(C)CNC(=O)CCN, CC(C)(C)CNC(=O)[CH]CN + [H], 402.4
- fluoro: NCCC(=O)NCF, NC[CH]C(=O)NCF + [H], 402.7
- formyl: NCCC(=O)NCC=O, NC[CH]C(=O)NCC=O + [H], 402.9
- vinyl: C=CCNC(=O)CCN, C=CCNC(=O)[CH]CN + [H], 403.1
- cyano: N#CCNC(=O)CCN, N#CCNC(=O)[CH]CN + [H], 403.2
- hydroxy: NCCC(=O)NCO, NC[CH]C(=O)NCO + [H], 403.5
- cyclopropyl: NCCC(=O)NCC1CC1, NC[CH]C(=O)NCC1CC1 + [H], 404.1
- aminomethyl: NCCNC(=O)CCN, NC[CH]C(=O)NCCN + [H], 404.6
- dimethylamino: CN(C)CNC(=O)CCN, CN(C)CNC(=O)[CH]CN + [H], 405.2

Proton affinity:

substituent: molecule, product, proton affinity (kJ/mol)
- nitro: O=[N+]([O-])COS(=O)(=O)O, O=[N+]([O-])COS(=O)(O)=[OH+], 717.8
- chloro: O=S(=O)(O)OCCl, O=S(O)(=[OH+])OCCl, 723.5
- trifluoromethoxy: O=S(=O)(O)OCOC(F)(F)F, O=S(O)(=[OH+])OCOC(F)(F)F, 727.7
- bromo: O=S(=O)(O)OCBr, O=S(O)(=[OH+])OCBr, 734.5
- ethynyl: C#CCOS(=O)(=O)O, C#CCOS(=O)(O)=[OH+], 749.6
- hydroxy: O=S(=O)(O)OCO, O=S(O)(=[OH+])OCO, 751.2
- silyl: O=S(=O)(O)OC[SiH3], O=S(O)(=[OH+])OC[SiH3], 755.0
- 4-pyridyl: O=S(=O)(O)OCc1ccncc1, O=S(O)(=[OH+])OCc1ccncc1, 758.4
- fluoromethyl: O=S(=O)(O)OCCF, O=S(O)(=[OH+])OCCF, 760.5
- formyl: O=CCOS(=O)(=O)O, O=CCOS(=O)(O)=[OH+], 761.0
- 4-(trifluoromethyl)phenyl: O=S(=O)(O)OCc1ccc(C(F)(F)F)cc1, O=S(O)(=[OH+])OCc1ccc(C(F)(F)F)cc1, 761.8
- ethyl: CCCOS(=O)(=O)O, CCCOS(=O)(O)=[OH+], 762.8
- chloromethyl: O=S(=O)(O)OCCCl, O=S(O)(=[OH+])OCCCl, 763.5
- vinyl: C=CCOS(=O)(=O)O, C=CCOS(=O)(O)=[OH+], 764.0
- methylthio: CSCOS(=O)(=O)O, CSCOS(=O)(O)=[OH+], 767.7
- propynyl: CC#CCOS(=O)(=O)O, CC#CCOS(=O)(O)=[OH+], 770.0
- 2-thienyl: O=S(=O)(O)OCc1cccs1, O=S(O)(=[OH+])OCc1cccs1, 777.0
- propargyl: C#CCCOS(=O)(=O)O, C#CCCOS(=O)(O)=[OH+], 782.9
- 2-furyl: O=S(=O)(O)OCc1ccco1, O=S(O)(=[OH+])OCc1ccco1, 784.1
- 4-aminophenyl: Nc1ccc(COS(=O)(=O)O)cc1, Nc1ccc(COS(=O)(O)=[OH+])cc1, 804.8